## Conformers (calculated, isolated molecules, atoms numbered as in the SMILES, hydrogens last, ±0.4 kJ/mol)

### C=C[C@@H](N/C=C\OC)c1ccc(Cl)cc1

| conformer | shape | relative energy (kJ/mol) |
| --- | --- | --- |
| 1 | C1-C2-C3-N4 120°; C2-C3-N4-C5 -174°; C3-N4-C5-C6 142°; C5-C6-O7-C8 -158°; C2-C3-C9-C10 95° | 0.00 |
| 2 | C1-C2-C3-N4 120°; C2-C3-N4-C5 -174°; C3-N4-C5-C6 143°; C5-C6-O7-C8 178°; C2-C3-C9-C10 92° | 0.64 |
| 3 | C1-C2-C3-N4 121°; C2-C3-N4-C5 -64°; C3-N4-C5-C6 -143°; C5-C6-O7-C8 166°; C2-C3-C9-C10 98° | 1.10 |
| 4 | C1-C2-C3-N4 122°; C2-C3-N4-C5 -65°; C3-N4-C5-C6 -144°; C5-C6-O7-C8 -160°; C2-C3-C9-C10 98° | 1.86 |
| 5 | C1-C2-C3-N4 -10°; C2-C3-N4-C5 -177°; C3-N4-C5-C6 142°; C5-C6-O7-C8 158°; C2-C3-C9-C10 105° | 2.40 |

### OCCNc1cccc(-c2ccccc2)c1

| conformer | shape | relative energy (kJ/mol) |
| --- | --- | --- |
| 1 | H17-O1-C2-C3 -50°; O1-C2-C3-N4 56°; C2-C3-N4-C5 92°; C3-N4-C5-C6 162°; C8-C9-C10-C11 -40° | 0.00 |
| 2 | H17-O1-C2-C3 52°; O1-C2-C3-N4 -57°; C2-C3-N4-C5 -92°; C3-N4-C5-C6 -164°; C8-C9-C10-C11 141° | 0.39 |
| 3 | H17-O1-C2-C3 -174°; O1-C2-C3-N4 60°; C2-C3-N4-C5 -175°; C3-N4-C5-C6 163°; C8-C9-C10-C11 -141° | 0.71 |
| 4 | H17-O1-C2-C3 175°; O1-C2-C3-N4 -59°; C2-C3-N4-C5 175°; C3-N4-C5-C6 19°; C8-C9-C10-C11 -39° | 1.08 |
| 5 | H17-O1-C2-C3 41°; O1-C2-C3-N4 -62°; C2-C3-N4-C5 175°; C3-N4-C5-C6 164°; C8-C9-C10-C11 141° | 1.56 |

### NC(=O)[C@@H]1CCC[C@@H](B(O)O)C[C@@H]1C=O

| conformer | shape | relative energy (kJ/mol) |
| --- | --- | --- |
| 1 | H16-N1-C2-O3 0°; N1-C2-C4-C5 -163°; C7-C8-B9-O10 124°; C8-B9-O10-H26 -179°; C8-B9-O11-H27 0°; hydrogen bond N1-H···O15 2.02 Å | 0.00 |
| 2 | H16-N1-C2-O3 -157°; N1-C2-C4-C5 0°; C7-C8-B9-O10 49°; C8-B9-O10-H26 177°; C8-B9-O11-H27 4° | 15.21 |
| 3 | H16-N1-C2-O3 165°; N1-C2-C4-C5 -148°; C7-C8-B9-O10 -48°; C8-B9-O10-H26 -178°; C8-B9-O11-H27 178°; hydrogen bond N1-H···O15 2.08 Å | 21.34 |
| 4 | H16-N1-C2-O3 7°; N1-C2-C4-C5 -28°; C7-C8-B9-O10 -131°; C8-B9-O10-H26 -178°; C8-B9-O11-H27 179° | 25.76 |
| 5 | H16-N1-C2-O3 180°; N1-C2-C4-C5 -148°; C7-C8-B9-O10 120°; C8-B9-O10-H26 -180°; C8-B9-O11-H27 179° | 36.41 |

### NC(=O)[C@@H]1CCC[C@H](B(O)O)C[C@@H]1C=O

| conformer | shape | relative energy (kJ/mol) |
| --- | --- | --- |
| 1 | H16-N1-C2-O3 12°; N1-C2-C4-C5 -87°; C7-C8-B9-O10 17°; C8-B9-O10-H26 -4°; C8-B9-O11-H27 -178° | 0.00 |
| 2 | H16-N1-C2-O3 166°; N1-C2-C4-C5 -34°; C7-C8-B9-O10 -8°; C8-B9-O10-H26 1°; C8-B9-O11-H27 178° | 8.02 |
| 3 | H16-N1-C2-O3 166°; N1-C2-C4-C5 -60°; C7-C8-B9-O10 -165°; C8-B9-O10-H26 -177°; C8-B9-O11-H27 177° | 13.26 |
| 4 | H16-N1-C2-O3 166°; N1-C2-C4-C5 -60°; C7-C8-B9-O10 168°; C8-B9-O10-H26 178°; C8-B9-O11-H27 -179° | 14.03 |
| 5 | H16-N1-C2-O3 -175°; N1-C2-C4-C5 -33°; C7-C8-B9-O10 161°; C8-B9-O10-H26 176°; C8-B9-O11-H27 -176° | 18.23 |